**Acidities (computed, gas phase, 298.15 K, from a machine-learned potential, ±2 kJ/mol)**

**O=C(C=CCc1ccccc1)CBr**

ion formed	atom	deprotonation enthalpy (kJ/mol)
O=C(C=CCc1ccccc1)[CH-]Br	C	1469.5

**COC(=O)NCCc1ccccc1**

ion formed	atom	deprotonation enthalpy (kJ/mol)
COC(=O)[N-]CCc1ccccc1	N	1497.2

**CC(=O)C1CC([N+](=O)[O-])CO1**

ion formed	atom	deprotonation enthalpy (kJ/mol)
CC(=O)C1C[C-]([N+](=O)[O-])CO1	C	1451.5
[CH2-]C(=O)C1CC([N+](=O)[O-])CO1	C	1475.2
CC(=O)[C-]1CC([N+](=O)[O-])CO1	C	1500.8